**Enthalpies of homolysis, computed (gas phase, 298.15 K, ±0.02 eV)**

Oc1cncnn1

| bond | radicals formed | enthalpy of homolysis (eV) |
| --- | --- | --- |
| C-O | hydroxyl radical, [OH] + [c]1cncnn1 | 4.991 |
| O-H | [O]c1cncnn1 + hydrogen atom, [H] | 4.356 |
| C-H | Oc1[c]ncnn1 + hydrogen atom, [H] | 4.589 |
| C-H | Oc1cn[c]nn1 + hydrogen atom, [H] | 4.851 |

CC#CC1C=CC=C1

| bond | radicals formed | enthalpy of homolysis (eV) |
| --- | --- | --- |
| C-C | methyl radical, [CH3] + [C]#CC1C=CC=C1 | 5.445 |
| C-C | [C]#CC + [CH]1C=CC=C1 | 4.503 |
| C-H | [CH2]C#CC1C=CC=C1 + hydrogen atom, [H] | 3.942 |
| C-H | CC#C[C]1C=CC=C1 + hydrogen atom, [H] | 3.108 |
| C-H | CC#CC1[C]=CC=C1 + hydrogen atom, [H] | 5.075 |
| C-H | CC#CC1C=[C]C=C1 + hydrogen atom, [H] | 5.005 |

NCN=CC=CBr

| bond | radicals formed | enthalpy of homolysis (eV) |
| --- | --- | --- |
| C-N | amino radical, [NH2] + [CH2]N=CC=CBr | 3.038 |
| C-N | [CH2]N + [N]=CC=CBr | 3.149 |
| C-C | [CH]=NCN + [CH]=CBr | 4.461 |
| C-Br | [CH]=CC=NCN + bromine atom, [Br] | 3.488 |
| N-H | [NH]CN=CC=CBr + hydrogen atom, [H] | 4.397 |
| C-H | N[CH]N=CC=CBr + hydrogen atom, [H] | 2.973 |
| C-H | NCN=[C]C=CBr + hydrogen atom, [H] | 4.250 |
| C-H | NCN=C[C]=CBr + hydrogen atom, [H] | 4.618 |
| C-H | NCN=CC=[C]Br + hydrogen atom, [H] | 4.713 |

N#Cc1cc[nH]n1

| bond | radicals formed | enthalpy of homolysis (eV) |
| --- | --- | --- |
| C-C | [C]#N + [c]1cc[nH]n1 | 5.937 |
| C-H | N#Cc1[c]c[nH]n1 + hydrogen atom, [H] | 5.299 |
| C-H | N#Cc1c[c][nH]n1 + hydrogen atom, [H] | 5.225 |
| N-H | N#CC1=N[N]C=C1 + hydrogen atom, [H] | 4.761 |

N#CC(N)CCl

| bond | radicals formed | enthalpy of homolysis (eV) |
| --- | --- | --- |
| C-C | [C]#N + N[CH]CCl | 4.655 |
| C-N | N#C[CH]CCl + amino radical, [NH2] | 3.432 |
| C-C | N#C[CH]N + [CH2]Cl | 3.104 |
| C-Cl | [CH2]C(N)C#N + chlorine atom, [Cl] | 3.671 |
| C-H | N#C[C](N)CCl + hydrogen atom, [H] | 3.548 |
| N-H | N#CC([NH])CCl + hydrogen atom, [H] | 4.497 |
| C-H | N#CC(N)[CH]Cl + hydrogen atom, [H] | 4.325 |

CSC1CCCC(O)O1

| bond | radicals formed | enthalpy of homolysis (eV) |
| --- | --- | --- |
| C-S | methyl radical, [CH3] + OC1CCCC([S])O1 | 3.216 |
| C-S | C[S] + OC1CCC[CH]O1 | 3.073 |
| C-O | CSC1CCC[CH]O1 + hydroxyl radical, [OH] | 4.293 |
| C-H | [CH2]SC1CCCC(O)O1 + hydrogen atom, [H] | 4.095 |
| C-H | CS[C]1CCCC(O)O1 + hydrogen atom, [H] | 3.991 |
| C-H | CSC1[CH]CCC(O)O1 + hydrogen atom, [H] | 4.292 |
| C-H | CSC1C[CH]CC(O)O1 + hydrogen atom, [H] | 4.293 |
| C-H | CSC1CC[CH]C(O)O1 + hydrogen atom, [H] | 4.322 |
| C-H | CSC1CCC[C](O)O1 + hydrogen atom, [H] | 4.083 |
| O-H | CSC1CCCC([O])O1 + hydrogen atom, [H] | 4.529 |

C=CCC(C=C)=NO

| bond | radicals formed | enthalpy of homolysis (eV) |
| --- | --- | --- |
| C-C | vinyl radical, [CH]=C + [CH2]C(C=C)=NO | 3.865 |
| C-C | allyl radical, [CH2]C=C + C=C[C]=NO | 3.472 |
| C-C | C=CC[C]=NO + vinyl radical, [CH]=C | 4.777 |
| N-O | C=CCC(=[N])C=C + hydroxyl radical, [OH] | 2.763 |
| C-H | [CH]=CCC(C=C)=NO + hydrogen atom, [H] | 4.818 |
| C-H | C=[C]CC(C=C)=NO + hydrogen atom, [H] | 4.687 |
| C-H | C=C[CH]C(C=C)=NO + hydrogen atom, [H] | 3.607 |
| C-H | C=[C]C(CC=C)=NO + hydrogen atom, [H] | 4.487 |
| C-H | [CH]=CC(CC=C)=NO + hydrogen atom, [H] | 4.819 |
| O-H | C=CCC(C=C)=N[O] + hydrogen atom, [H] | 3.639 |

CN(C=CCO)CC=O

| bond | radicals formed | enthalpy of homolysis (eV) |
| --- | --- | --- |
| C-N | methyl radical, [CH3] + O=CC[N]C=CCO | 2.994 |
| C-N | C[N]CC=O + [CH]=CCO | 4.163 |
| C-C | [CH]=CN(C)CC=O + [CH2]O | 4.303 |
| C-O | [CH2]C=CN(C)CC=O + hydroxyl radical, [OH] | 3.416 |
| C-N | C[N]C=CCO + [CH2]C=O | 2.659 |
| C-C | [CH2]N(C)C=CCO + formyl radical, [CH]=O | 3.146 |
| C-H | [CH2]N(C=CCO)CC=O + hydrogen atom, [H] | 3.963 |
| C-H | CN([C]=CCO)CC=O + hydrogen atom, [H] | 4.621 |
| C-H | CN(C=[C]CO)CC=O + hydrogen atom, [H] | 4.786 |
| C-H | CN(C=C[CH]O)CC=O + hydrogen atom, [H] | 3.439 |
| O-H | CN(C=CC[O])CC=O + hydrogen atom, [H] | 4.592 |
| C-H | CN([CH]C=O)C=CCO + hydrogen atom, [H] | 3.267 |
| C-H | CN(C=CCO)C[C]=O + hydrogen atom, [H] | 3.803 |